Calculated positions (bohr), displacements from the relaxed shape (bohr), forces (hartree/bohr, ±0.00018) and work on the way back, half of force times distance (hartree), distorted molecules. Atoms in the order of the SMILES, hydrogens last

# CSNC(=S)NC(=O)O

15
positions, displacements, forces, work
C 5.565 0.153 0.723 0.040 -0.221 -0.120 -0.0518 0.1375 0.0917 0.0217
S 4.052 2.017 -1.568 0.272 -0.051 -0.044 -0.0556 0.0102 0.0032 0.0079
N 0.728 1.464 -0.651 -0.064 0.270 0.157 0.2109 -0.2701 -0.1905 0.0582
C -0.032 -1.116 -1.347 0.186 -0.057 0.089 -0.0367 0.0161 -0.0119 0.0044
S 0.934 -3.961 -2.969 -0.309 -0.543 -0.126 0.0068 0.0684 0.0355 0.0219
N -2.683 -1.354 -0.937 0.073 0.003 -0.166 -0.0270 -0.0078 0.0238 0.0030
C -4.217 0.187 0.397 0.086 -0.139 -0.023 -0.0002 0.1527 0.0598 0.0113
O -3.892 2.513 1.484 -0.146 0.084 0.352 0.0129 -0.1165 -0.0565 0.0158
O -6.563 -0.602 0.475 0.046 0.087 -0.242 0.0904 -0.1409 -0.1060 -0.0088
H 4.829 0.998 2.967 -0.151 0.021 0.238 0.0256 -0.0219 -0.0652 0.0099
H 4.870 -1.513 0.714 -0.386 0.135 0.116 -0.0271 -0.1234 -0.0078 0.0036
H 7.401 0.653 0.563 -0.099 -0.196 0.046 0.0636 -0.0021 -0.0039 0.0030
H -0.143 2.509 0.162 0.206 0.073 0.059 -0.1546 0.1721 0.1397 0.0055
H -3.782 -2.991 -1.202 -0.302 0.065 0.029 0.0386 0.0142 -0.0087 0.0055
H -7.516 0.339 1.345 0.100 -0.235 -0.211 -0.0958 0.1116 0.0968 0.0281

Sum of the work: 0.1910 hartree. Energy above the relaxed shape: 0.1981 hartree

# CC(C)(C)CO/C=C/CCl

25
positions, displacements, forces, work
C -4.293 0.171 1.966 -0.049 -0.014 0.047 0.1021 -0.0447 -0.0226 0.0027
C -2.878 0.814 -0.532 0.012 -0.037 0.009 -0.0186 0.0258 0.0090 0.0005
C -2.872 3.744 -0.857 -0.084 0.033 0.016 0.1047 -0.0244 0.0207 0.0046
C -4.261 -0.320 -2.779 0.012 0.024 -0.007 -0.0355 -0.0495 0.0664 0.0010
C -0.200 -0.204 -0.453 0.029 0.029 0.066 0.0137 0.0323 -0.0742 0.0018
O 1.272 0.907 1.331 0.114 0.060 -0.183 0.0063 0.0067 0.0497 0.0040
C 3.580 -0.060 1.841 0.026 -0.100 0.053 0.0035 0.0243 -0.0031 0.0013
C 4.837 -1.724 0.381 0.038 -0.081 0.011 -0.0345 0.0400 0.0178 0.0022
C 7.388 -2.258 0.805 -0.067 0.039 -0.162 0.0628 -0.0021 0.0786 0.0085
Cl 7.652 -5.427 2.119 -0.082 0.087 0.042 0.0028 -0.0145 -0.0002 0.0007
H -3.228 0.954 3.514 0.024 -0.023 -0.024 0.0085 -0.0041 0.0084 0.0000
H -4.355 -1.901 2.055 0.004 -0.043 -0.110 -0.0034 0.0052 0.0085 0.0006
H -5.974 0.918 2.128 0.187 -0.019 0.231 -0.0935 0.0370 -0.0026 0.0094
H -4.603 4.542 -0.932 0.092 0.055 0.030 -0.0593 0.0225 0.0007 0.0021
H -1.702 4.540 0.874 0.097 -0.061 0.178 -0.0253 -0.0096 -0.0378 0.0043
H -1.822 4.213 -2.654 -0.008 -0.001 -0.034 -0.0090 -0.0013 0.0193 0.0003
H -6.209 0.374 -2.782 0.000 0.020 0.083 0.0020 -0.0017 -0.0007 0.0000
H -3.440 0.147 -4.422 -0.093 0.028 0.134 0.0315 0.0152 -0.0620 0.0054
H -4.371 -2.485 -2.585 -0.024 -0.088 0.010 0.0022 0.0308 -0.0052 0.0014
H 0.891 0.196 -2.328 0.155 0.002 -0.028 -0.0257 -0.0029 0.0166 0.0022
H -0.176 -2.159 -0.412 0.115 0.129 -0.128 -0.0034 -0.0453 0.0132 0.0040
H 4.359 1.059 3.448 -0.093 0.106 0.065 0.0007 -0.0179 -0.0160 0.0015
H 3.932 -2.608 -1.102 0.010 -0.015 0.105 -0.0185 -0.0164 -0.0297 0.0015
H 8.207 -1.143 2.541 -0.012 -0.036 0.087 -0.0148 -0.0121 -0.0410 0.0015
H 8.738 -2.304 -0.692 0.060 -0.106 -0.013 0.0009 0.0065 -0.0137 0.0002

Sum of the work: 0.0618 hartree. Energy above the relaxed shape: 0.0608 hartree

# CCCO[SiH2]C(=O)O

18
positions, displacements, forces, work
C -1.987 3.556 -2.884 0.000 0.000 0.000 -0.0001 -0.0003 0.0009 0.0000
C -3.455 1.292 -1.892 0.000 0.000 0.000 -0.0017 0.0010 0.0014 0.0000
C -1.986 -0.188 0.062 0.000 0.000 0.000 -0.0113 0.0094 -0.0045 0.0000
O 0.252 -1.183 -1.086 0.000 0.000 0.000 -0.0372 0.0308 -0.0121 0.0000
Si 1.780 -2.931 0.705 -0.396 0.149 0.357 0.1131 -0.0472 -0.0630 0.0372
C 3.683 -1.351 3.147 0.000 0.000 0.000 -0.0029 0.0005 0.0295 0.0000
O 2.938 0.637 3.983 0.000 0.000 0.000 0.0027 0.0146 0.0033 0.0000
O 5.672 -2.590 4.171 0.000 0.000 0.000 -0.0032 0.0003 -0.0069 0.0000
H -1.505 4.843 -1.349 0.000 0.000 0.000 0.0000 0.0000 -0.0001 0.0000
H -0.239 2.951 -3.778 0.000 0.000 0.000 0.0005 -0.0001 -0.0003 0.0000
H -3.091 4.602 -4.268 0.000 0.000 0.000 0.0000 -0.0002 -0.0001 0.0000
H -3.954 0.027 -3.440 0.000 0.000 0.000 0.0001 -0.0005 -0.0001 0.0000
H -5.218 1.909 -1.017 0.000 0.000 0.000 -0.0002 0.0002 -0.0003 0.0000
H -1.444 1.027 1.638 0.000 0.000 0.000 -0.0006 0.0013 0.0005 0.0000
H -3.125 -1.751 0.792 0.000 0.000 0.000 -0.0015 0.0000 0.0000 0.0000
H 4.156 -3.824 -1.445 0.000 0.000 0.000 -0.0348 0.0113 0.0355 0.0000
H 0.873 -5.296 1.430 0.000 0.000 0.000 -0.0230 -0.0225 0.0174 0.0000
H 6.249 -1.585 5.587 0.000 0.000 0.000 -0.0001 0.0014 -0.0011 0.0000

Sum of the work: 0.0372 hartree. Energy above the relaxed shape: 0.0438 hartree